Bond dissociation enthalpies, calculated (isolated molecules, 298.15 K, some bonds left out, from a machine-learned potential, ±2 kJ/mol)

CC(=O)Nc1c[nH]c(C(F)(F)F)n1:

bond,radicals formed,bond dissociation enthalpy (kJ/mol)
C-N,C[C]=O + [NH]c1c[nH]c(C(F)(F)F)n1,354
C-C,[CH3] + O=[C]Nc1c[nH]c(C(F)(F)F)n1,377
N-H,CC(=O)NC1=C[N]C(C(F)(F)F)=N1 + [H],381
C-H,[CH2]C(=O)Nc1c[nH]c(C(F)(F)F)n1 + [H],410
N-H,CC(=O)[N]c1c[nH]c(C(F)(F)F)n1 + [H],414
C-C,CC(=O)Nc1c[nH][c]n1 + F[C](F)F,473
C-N,CC([NH])=O + FC(F)(F)c1n[c]c[nH]1,498
C-F,CC(=O)Nc1c[nH]c([C](F)F)n1 + [F],499
C-H,CC(=O)Nc1[c][nH]c(C(F)(F)F)n1 + [H],514

CN=Cc1ccco1:

bond,radicals formed,bond dissociation enthalpy (kJ/mol)
C-N,[CH3] + [N]=Cc1ccco1,321
C-H,[CH2]N=Cc1ccco1 + [H],345
C-H,CN=[C]c1ccco1 + [H],411
C-C,[CH]=NC + [c]1ccco1,475
C-H,CN=Cc1cc[c]o1 + [H],501
C-H,CN=Cc1c[c]co1 + [H],502
C-H,CN=Cc1[c]cco1 + [H],505

CC(=O)N1CCC(C)CC1=O:

bond,radicals formed,bond dissociation enthalpy (kJ/mol)
C-C,CC(=O)N1CC[CH]CC1=O + [CH3],368
C-C,[CH3] + CC1CCN([C]=O)C(=O)C1,370
C-H,CC(=O)N1CCC(C)[CH]C1=O + [H],387
C-H,CC(=O)N1[CH]CC(C)CC1=O + [H],393
C-N,C[C]=O + CC1CC[N]C(=O)C1,400
C-H,C[C]1CCN(C(C)=O)C(=O)C1 + [H],402
C-H,[CH2]C(=O)N1CCC(C)CC1=O + [H],409
C-H,CC(=O)N1C[CH]C(C)CC1=O + [H],415
C-H,[CH2]C1CCN(C(C)=O)C(=O)C1 + [H],428

CCC(C)(C)C:

bond,radicals formed,bond dissociation enthalpy (kJ/mol)
C-C,[CH2]C + C[C](C)C,357
C-C,CC[C](C)C + [CH3],364
C-C,[CH3] + [CH2]C(C)(C)C,373
C-H,C[CH]C(C)(C)C + [H],415
C-H,[CH2]CC(C)(C)C + [H],421
C-H,[CH2]C(C)(C)CC + [H],429

ON=C(OC12CCOC1CNC2)c1ccccc1:

bond,radicals formed,bond dissociation enthalpy (kJ/mol)
C-O,[O]C(=NO)c1ccccc1 + C1C[C]2CNCC2O1,247
N-O,[OH] + [N]=C(OC12CCOC1CNC2)c1ccccc1,252
O-H,[O]N=C(OC12CCOC1CNC2)c1ccccc1 + [H],363
C-H,ON=C(OC12[CH]NCC1OCC2)c1ccccc1 + [H],386
C-H,ON=C(OC12CCOC1[CH]NC2)c1ccccc1 + [H],392
N-H,ON=C(OC12CCOC1C[N]C2)c1ccccc1 + [H],399
C-H,ON=C(OC12C[CH]OC1CNC2)c1ccccc1 + [H],400
C-H,ON=C(OC12CCO[C]1CNC2)c1ccccc1 + [H],408
C-H,ON=C(OC12[CH]COC1CNC2)c1ccccc1 + [H],416
C-H,ON=C(OC12CCOC1CNC2)c1[c]cccc1 + [H],470
C-H,ON=C(OC12CCOC1CNC2)c1cc[c]cc1 + [H],472
C-H,ON=C(OC12CCOC1CNC2)c1c[c]ccc1 + [H],472
C-C,ON=[C]OC12CCOC1CNC2 + [c]1ccccc1,473

NCc1ccnc(CO)c1:

bond,radicals formed,bond dissociation enthalpy (kJ/mol)
C-N,[NH2] + [CH2]c1ccnc(CO)c1,312
C-H,N[CH]c1ccnc(CO)c1 + [H],332
C-H,NCc1ccnc([CH]O)c1 + [H],334
C-O,[CH2]c1cc(CN)ccn1 + [OH],356
C-C,[CH2]N + OCc1c[c]ccn1,400
C-C,NCc1c[c]ncc1 + [CH2]O,410
N-H,[NH]Cc1ccnc(CO)c1 + [H],419
O-H,NCc1ccnc(C[O])c1 + [H],446
C-H,NCc1c[c]nc(CO)c1 + [H],454
C-H,NCc1[c]c(CO)ncc1 + [H],474
C-H,NCc1[c]cnc(CO)c1 + [H],476

O=C(OCc1ccccc1)C(O)c1ccccc1:

bond,radicals formed,bond dissociation enthalpy (kJ/mol)
C-H,O=C(OCc1ccccc1)[C](O)c1ccccc1 + [H],324
C-C,O=[C]OCc1ccccc1 + O[CH]c1ccccc1,331
C-O,O=C([CH]c1ccccc1)OCc1ccccc1 + [OH],339
C-H,O=C(O[CH]c1ccccc1)C(O)c1ccccc1 + [H],367
C-C,O=C([CH]O)OCc1ccccc1 + [c]1ccccc1,372
C-O,O=[C]C(O)c1ccccc1 + [O]Cc1ccccc1,432
C-C,[CH2]OC(=O)C(O)c1ccccc1 + [c]1ccccc1,434
O-H,[O]C(C(=O)OCc1ccccc1)c1ccccc1 + [H],462
C-H,O=C(OCc1ccccc1)C(O)c1c[c]ccc1 + [H],472
C-H,O=C(OCc1c[c]ccc1)C(O)c1ccccc1 + [H],472
C-H,O=C(OCc1cc[c]cc1)C(O)c1ccccc1 + [H],472
C-H,O=C(OCc1[c]cccc1)C(O)c1ccccc1 + [H],472
C-H,O=C(OCc1ccccc1)C(O)c1cc[c]cc1 + [H],472
C-H,O=C(OCc1ccccc1)C(O)c1[c]cccc1 + [H],473

OCCO:

bond,radicals formed,bond dissociation enthalpy (kJ/mol)
C-C,[CH2]O + [CH2]O,356
C-H,O[CH]CO + [H],395
C-O,[OH] + [CH2]CO,400
O-H,[O]CCO + [H],442